## Bond dissociation enthalpies (computed, isolated molecules, 298.15 K, ±0.02 eV)

### C1CC2CCNCC2CCN1

bond: radicals formed | bond dissociation enthalpy (eV)
C-H: [CH]1CC2CCNCC2CCN1 + [H] | 3.825
C-H: [CH]1CC2CNCCC2CCN1 + [H] | 3.846
C-H: [CH]1CC2CCNCCC2CN1 + [H] | 3.970
C-H: [CH]1NCCC2CCNCCC12 + [H] | 4.004
N-H: C1CC2CCNCC2CC[N]1 + [H] | 4.009
N-H: C1CC2CCNCCC2C[N]1 + [H] | 4.091
C-H: C1C[C]2CCNCC2CCN1 + [H] | 4.103
C-H: [CH]1CNCCC2CCNCC12 + [H] | 4.125
C-H: C1C[C]2CNCCC2CCN1 + [H] | 4.137
C-H: [CH]1CNCCC2CNCCC12 + [H] | 4.182
C-H: [CH]1CNCC2CCNCCC12 + [H] | 4.330

### C#CC(O)COP(=O)(O)O

C-C: C#C[CH]O + [CH2]OP(=O)(O)O | 3.448
C-H: C#C[C](O)COP(=O)(O)O + [H] | 3.626
C-O: C#C[CH]COP(=O)(O)O + [OH] | 3.794
C-O: C#CC([CH2])O + [O]P(=O)(O)O | 4.265
C-H: C#CC(O)[CH]OP(=O)(O)O + [H] | 4.375
O-H: C#CC([O])COP(=O)(O)O + [H] | 4.777
O-P: C#CC(O)C[O] + O=[P](O)O | 5.055
C-C: [C]#C + O=P(O)(O)OC[CH]O | 5.060
O-H: C#CC(O)COP([O])(=O)O + [H] | 5.136
O-P: C#CC(O)CO[P](=O)O + [OH] | 5.476
C-H: [C]#CC(O)COP(=O)(O)O + [H] | 5.793